**Computed acidities (gas phase, 298.15 K, ±0.02 eV)**

N#CCCC(CC=O)c1ccc(C(F)(F)F)cc1:

ion formed: atom, deprotonation enthalpy (eV)
- N#CCCC([CH-]C=O)c1ccc(C(F)(F)F)cc1: C, 14.870
- N#C[CH-]CC(CC=O)c1ccc(C(F)(F)F)cc1: C, 15.590

CC(Br)CCC(N)=O:

- CC(Br)CCC([NH-])=O: N, 15.374
- CC(Br)C[CH-]C(N)=O: C, 15.865

CN(C)CC(O)CCl:

- CN(C)CC([O-])CCl: O, 15.774